One bond to hydrogen stretched or pressed: calculated positions (Å) and forces (eV/Å, ±0.009); atoms in the order of the SMILES, hydrogens last

molecule,bond,relaxed length (Å),length (Å),"force on H, away from its neighbour (eV/Å)",energy above the relaxed shape (eV)
N=C(Cc1ccncc1)OCCO,C8–H19,1.09,1.19,-2.76,0.17
CSc1cccc(NC(C)=O)c1,N8–H19,1.00,1.21,-5.04,0.62
N#CC/C=C\C(=O)OCF,C9–H15,1.08,0.99,3.79,0.15
COC(COC(C)=O)(OC)OC(F)(F)F,C10–H24,1.08,1.00,3.76,0.15
N#C[SiH2]Cc1ccc(Cl)cc1,C6–H16,1.08,1.40,-4.75,1.04
CC(=O)OC(=S)Cc1ccncc1,C7–H17,1.10,1.32,-3.99,0.53

# N=C(Cc1ccncc1)OCCO

25
positions, forces
N -0.53 0.61 -1.17 0.00 0.00 0.00
C 0.45 -0.05 -0.73 0.02 0.00 -0.02
C 0.52 -1.00 0.44 0.00 -0.03 -0.01
C -0.77 -1.09 1.20 -0.07 -0.01 0.04
C -1.07 -0.19 2.22 0.00 0.00 0.00
C -2.29 -0.29 2.88 0.01 -0.02 -0.03
N -3.22 -1.21 2.59 -0.02 -0.12 -0.10
C -2.92 -2.07 1.62 -1.86 -1.67 -0.40
C -1.73 -2.05 0.90 0.00 -0.08 -0.06
O 1.67 0.02 -1.31 -0.03 0.00 0.01
C 1.79 0.87 -2.47 0.06 0.00 0.00
C 2.06 2.29 -2.04 -0.02 0.00 -0.02
O 3.28 2.40 -1.33 0.01 -0.02 0.01
H -1.36 0.41 -0.61 0.00 0.01 0.00
H 0.81 -1.98 0.06 -0.01 0.02 0.00
H 1.33 -0.67 1.09 0.01 0.01 0.01
H -0.36 0.58 2.50 0.00 0.01 0.01
H -2.54 0.40 3.68 -0.01 0.00 0.01
H -3.76 -2.88 1.37 1.94 1.88 0.55
H -1.56 -2.78 0.12 0.00 0.01 0.00
H 2.63 0.47 -3.02 -0.02 0.01 0.01
H 0.88 0.80 -3.06 -0.02 0.00 -0.01
H 2.16 2.91 -2.93 0.00 -0.01 0.01
H 1.22 2.66 -1.45 0.00 0.01 0.00
H 3.24 1.77 -0.60 0.00 0.01 -0.01

# CSc1cccc(NC(C)=O)c1

23
positions, forces
C 2.13 -2.76 -0.51 0.00 0.02 -0.01
S 0.59 -3.43 0.10 -0.01 0.01 0.00
C -0.40 -1.99 0.34 -0.03 -0.02 0.01
C -1.69 -2.19 0.84 0.03 0.01 -0.01
C -2.51 -1.10 1.05 -0.03 0.01 0.01
C -2.07 0.19 0.78 0.02 -0.10 0.01
C -0.78 0.38 0.28 -0.19 0.19 0.05
N -0.39 1.71 0.01 -3.16 3.18 1.09
C 0.78 2.16 -0.53 -0.19 0.31 0.05
C 0.84 3.66 -0.70 0.03 0.02 0.01
O 1.70 1.45 -0.87 0.02 -0.10 0.01
C 0.06 -0.71 0.06 0.06 -0.01 -0.02
H 1.99 -2.24 -1.46 0.00 0.00 0.00
H 2.59 -2.09 0.21 0.00 -0.01 0.00
H 2.78 -3.61 -0.67 0.01 -0.01 0.00
H -2.03 -3.19 1.05 0.00 0.00 0.00
H -3.51 -1.25 1.44 0.01 0.00 0.00
H -2.72 1.04 0.95 0.00 0.02 -0.01
H -1.21 2.55 0.29 3.40 -3.53 -1.16
H 0.94 3.88 -1.76 0.00 0.00 -0.01
H -0.02 4.19 -0.30 0.03 0.00 -0.02
H 1.74 4.02 -0.21 0.01 0.00 0.00
H 1.05 -0.53 -0.33 -0.01 0.00 0.00

# N#CC/C=C\C(=O)OCF

16
positions, forces
N -1.50 -0.41 -4.43 -0.03 0.00 -0.05
C -1.00 -0.39 -3.39 0.02 0.01 0.06
C -0.38 -0.36 -2.07 -0.01 -0.03 0.00
C -1.24 0.39 -1.08 0.00 0.01 0.00
C -0.94 0.61 0.20 -0.01 -0.01 -0.01
C 0.30 0.11 0.82 -0.02 0.02 0.00
O 1.16 -0.53 0.27 0.01 0.00 0.00
O 0.37 0.49 2.13 -0.02 -0.02 -0.07
C 1.47 0.02 2.84 -0.33 -2.13 -2.88
F 1.21 -1.25 3.28 -0.01 -0.09 0.00
H -0.21 -1.38 -1.72 0.00 0.01 0.00
H 0.60 0.09 -2.14 0.01 0.01 0.00
H -2.18 0.79 -1.45 0.00 0.00 0.00
H -1.61 1.16 0.84 0.00 0.00 0.00
H 1.57 0.61 3.63 0.38 2.26 3.02
H 2.36 -0.02 2.21 0.00 -0.03 -0.06

# COC(COC(C)=O)(OC)OC(F)(F)F

26
positions, forces
C 2.20 0.40 0.32 0.02 -0.03 0.00
O 1.17 -0.55 0.52 0.02 0.00 -0.01
C -0.05 -0.02 0.90 -0.01 0.01 0.03
C -0.59 1.07 -0.02 0.03 0.02 -0.02
O -0.55 0.55 -1.34 0.00 -0.01 0.00
C -1.01 1.40 -2.29 0.00 0.04 0.03
C -0.96 0.76 -3.64 -0.04 0.02 -0.01
O -1.38 2.51 -2.04 0.01 -0.04 -0.02
O -0.03 0.56 2.15 -0.01 0.09 -0.07
C 0.38 -0.30 3.20 2.36 2.62 -0.35
O -1.00 -1.08 0.91 0.00 -0.03 0.03
C -0.71 -2.34 0.51 -0.03 -0.01 -0.03
F 0.22 -2.93 1.26 0.00 0.00 0.02
F -1.83 -3.04 0.62 0.02 0.02 0.00
F -0.31 -2.41 -0.76 0.00 0.00 0.00
H 2.25 1.11 1.15 0.00 0.01 0.01
H 3.12 -0.16 0.26 -0.02 0.01 0.00
H 2.05 0.94 -0.61 0.00 0.00 0.00
H 0.02 1.97 0.06 -0.01 0.00 0.00
H -1.60 1.30 0.28 -0.02 0.00 0.00
H -1.60 -0.12 -3.64 0.00 0.00 0.00
H 0.05 0.42 -3.86 0.03 -0.01 -0.01
H -1.30 1.47 -4.39 0.00 0.00 0.00
H -0.27 -1.05 3.32 -2.48 -2.79 0.42
H 1.37 -0.71 3.01 0.06 0.06 0.00
H 0.41 0.32 4.10 0.05 0.02 -0.03

# N#C[SiH2]Cc1ccc(Cl)cc1

19
positions, forces
N 0.76 -3.42 1.28 0.00 -0.02 0.00
C 1.26 -2.38 1.37 0.02 0.01 0.00
Si 1.98 -0.68 1.55 -0.01 -0.02 0.01
C 0.57 0.53 1.58 0.03 0.04 0.03
C -0.19 0.52 0.28 -0.04 -0.20 0.33
C -1.24 -0.38 0.07 -1.11 -2.54 2.95
C -1.91 -0.41 -1.14 -0.16 -0.29 0.24
C -1.54 0.45 -2.16 0.05 0.07 -0.02
Cl -2.38 0.42 -3.67 0.01 -0.02 0.04
C -0.50 1.35 -1.98 0.03 0.02 0.01
C 0.17 1.38 -0.76 -0.09 -0.05 -0.09
H 2.86 -0.46 0.39 0.01 0.00 -0.01
H 2.76 -0.68 2.80 -0.01 0.00 -0.01
H -0.09 0.28 2.42 0.00 0.00 -0.03
H 0.97 1.53 1.79 0.00 0.00 -0.01
H -1.61 -1.26 1.09 1.28 3.00 -3.46
H -2.72 -1.11 -1.30 0.01 0.02 -0.02
H -0.22 2.02 -2.78 0.00 0.00 0.00
H 0.98 2.08 -0.62 0.00 -0.01 0.02

# CC(=O)OC(=S)Cc1ccncc1

22
positions, forces
C -1.62 1.87 -1.39 0.01 0.01 0.00
C -0.71 0.76 -1.81 -0.01 -0.03 -0.01
O -1.03 -0.28 -2.31 -0.08 0.06 -0.04
O 0.59 1.11 -1.56 -0.01 0.02 0.02
C 1.59 0.15 -1.55 -0.17 -0.21 -0.04
S 3.02 0.52 -2.19 0.04 -0.01 0.00
C 1.27 -1.12 -0.81 -1.94 -1.86 -2.01
C 0.59 -0.86 0.51 -0.15 -0.12 -0.16
C -0.71 -1.28 0.75 -0.02 0.02 0.08
C -1.29 -1.01 1.99 0.02 0.02 -0.02
N -0.66 -0.35 2.97 -0.03 -0.01 0.00
C 0.59 0.05 2.72 0.02 0.01 -0.01
C 1.25 -0.18 1.52 0.03 0.00 0.00
H -1.24 2.82 -1.75 0.00 0.00 0.00
H -1.64 1.90 -0.30 0.00 0.00 0.00
H -2.62 1.68 -1.78 0.00 -0.01 0.00
H 0.50 -1.86 -1.58 2.37 2.24 2.30
H 2.21 -1.65 -0.67 -0.08 -0.11 -0.10
H -1.28 -1.81 0.00 0.01 -0.01 -0.02
H -2.30 -1.33 2.21 -0.01 -0.01 0.01
H 1.09 0.58 3.52 -0.01 -0.01 -0.01
H 2.26 0.18 1.38 0.00 0.00 0.00